Electron affinities of radicals, calculated (gas phase, 298.15 K, from a machine-learned potential, ±2 kJ/mol)

radical                       anion                          electron affinity (kJ/mol)
[C]#Cc1cc(C(C)(C)C)on1        [C-]#Cc1cc(C(C)(C)C)on1        336
C#Cc1cc(C([NH])=O)on1         C#Cc1cc(C([NH-])=O)on1         344
[C]#Cc1cc(C=C)on1             [C-]#Cc1cc(C=C)on1             349
[C]#Cc1cc(-c2ccccc2)on1       [C-]#Cc1cc(-c2ccccc2)on1       350
[C]#Cc1cc(C2CO2)no1           [C-]#Cc1cc(C2CO2)no1           364
[C]#Cc1cc(Br)on1              [C-]#Cc1cc(Br)on1              367
[C]#Cc1cc(-c2ccc(C#N)cc2)on1  [C-]#Cc1cc(-c2ccc(C#N)cc2)on1  374
[C]#Cc1cc(Br)no1              [C-]#Cc1cc(Br)no1              383